**Computed bonds broken and formed (isolated molecules, 298.15 K, bond dissociation enthalpies in kJ/mol, from a machine-learned potential, ±2 kJ/mol)**

NC1CCN(C(=O)CO)CC1 + ClCl → NC1CCN(C(=O)C(O)Cl)CC1 + Cl
Broken: C-H in NC1CCN(C(=O)CO)CC1 358.2, Cl-Cl in ClCl 242.0
Formed: C-Cl in NC1CCN(C(=O)C(O)Cl)CC1 298.6, H-Cl in Cl 431.1
ΔH = 600.2 - 729.7 = -129.5 kJ/mol

O=CC1CCCC(S)N1 + N → NC(=O)C1CCCC(S)N1 + [H][H]
Broken: C-H in O=CC1CCCC(S)N1 376.1, N-H in N 448.6
Formed: C-N in NC(=O)C1CCCC(S)N1 420.3, H-H in [H][H] 435.4
ΔH = 824.7 - 855.7 = -31.0 kJ/mol

CC(=O)NCC=CCC(C)(C)C + ClCl → CC(=O)NC(Cl)C=CCC(C)(C)C + Cl
Broken: C-H in CC(=O)NCC=CCC(C)(C)C 333.2, Cl-Cl in ClCl 242.0
Formed: C-Cl in CC(=O)NC(Cl)C=CCC(C)(C)C 272.8, H-Cl in Cl 431.1
ΔH = 575.2 - 703.9 = -128.7 kJ/mol